## Bond dissociation enthalpies (calculated, isolated molecules, 298.15 K, machine-learned potential, ±0.5 kcal/mol)

### COP(=O)(OC)OCC1CC1

bond	radicals formed	bond dissociation enthalpy (kcal/mol)
O-P	CO[P](=O)OC + [O]CC1CC1	113.7
O-P	methoxy radical (C[O]) + CO[P](=O)OCC1CC1	113.0
C-H	COP(=O)(OC)OCC1[CH]C1 + hydrogen atom ([H])	109.4
C-H	COP(=O)(OC)OC[C]1CC1 + hydrogen atom ([H])	108.0
C-C	[CH2]OP(=O)(OC)OC + [CH]1CC1	100.6
C-H	[CH2]OP(=O)(OC)OCC1CC1 + hydrogen atom ([H])	99.7
C-H	COP(=O)(OC)O[CH]C1CC1 + hydrogen atom ([H])	98.1
C-O	methyl radical ([CH3]) + COP([O])(=O)OCC1CC1	90.7
C-O	COP([O])(=O)OC + [CH2]C1CC1	90.6

### CC(C)c1ccc(C=O)[nH]1

bond	radicals formed	bond dissociation enthalpy (kcal/mol)
C-H	CC(C)c1c[c]c(C=O)[nH]1 + hydrogen atom ([H])	119.5
C-H	CC(C)c1[c]cc(C=O)[nH]1 + hydrogen atom ([H])	119.5
C-C	CC(C)c1cc[c][nH]1 + formyl radical ([CH]=O)	111.6
C-C	isopropyl radical (C[CH]C) + O=Cc1cc[c][nH]1	109.1
C-H	[CH2]C(C)c1ccc(C=O)[nH]1 + hydrogen atom ([H])	101.6
N-H	CC(C)C1=CC=C(C=O)[N]1 + hydrogen atom ([H])	95.9
C-H	CC(C)c1ccc([C]=O)[nH]1 + hydrogen atom ([H])	92.1
C-H	C[C](C)c1ccc(C=O)[nH]1 + hydrogen atom ([H])	82.5
C-C	methyl radical ([CH3]) + C[CH]c1ccc(C=O)[nH]1	73.4

### O=C(Nc1ccc2ccccc2c1)NC1CCCCC1

bond	radicals formed	bond dissociation enthalpy (kcal/mol)
C-H	O=C(Nc1ccc2ccc[c]c2c1)NC1CCCCC1 + hydrogen atom ([H])	113.2
C-H	O=C(Nc1c[c]c2ccccc2c1)NC1CCCCC1 + hydrogen atom ([H])	113.1
C-H	O=C(Nc1ccc2c[c]ccc2c1)NC1CCCCC1 + hydrogen atom ([H])	113.0
C-H	O=C(Nc1ccc2[c]cccc2c1)NC1CCCCC1 + hydrogen atom ([H])	113.0
C-H	O=C(Nc1[c]cc2ccccc2c1)NC1CCCCC1 + hydrogen atom ([H])	112.8
C-H	O=C(Nc1ccc2cc[c]cc2c1)NC1CCCCC1 + hydrogen atom ([H])	112.7
C-H	O=C(Nc1[c]c2ccccc2cc1)NC1CCCCC1 + hydrogen atom ([H])	111.6
C-N	[NH]C(=O)NC1CCCCC1 + [c]1ccc2ccccc2c1	104.9
C-H	O=C(Nc1ccc2ccccc2c1)NC1[CH]CCCC1 + hydrogen atom ([H])	100.1
N-H	O=C([N]C1CCCCC1)Nc1ccc2ccccc2c1 + hydrogen atom ([H])	99.8
C-H	O=C(Nc1ccc2ccccc2c1)NC1CC[CH]CC1 + hydrogen atom ([H])	99.2
C-H	O=C(Nc1ccc2ccccc2c1)NC1C[CH]CCC1 + hydrogen atom ([H])	99.0
C-H	O=C(N[C]1CCCCC1)Nc1ccc2ccccc2c1 + hydrogen atom ([H])	95.3
C-N	O=[C]Nc1ccc2ccccc2c1 + [NH]C1CCCCC1	94.5
C-N	[NH]C(=O)Nc1ccc2ccccc2c1 + [CH]1CCCCC1	90.3
N-H	O=C([N]c1ccc2ccccc2c1)NC1CCCCC1 + hydrogen atom ([H])	89.8
C-N	O=[C]NC1CCCCC1 + [NH]c1ccc2ccccc2c1	79.4

### C#Cc1cnc(C=O)nc1

bond	radicals formed	bond dissociation enthalpy (kcal/mol)
C-C	[C]#C + O=Cc1nc[c]cn1	140.8
C-H	[C]#Cc1cnc(C=O)nc1 + hydrogen atom ([H])	133.1
C-H	C#Cc1[c]nc(C=O)nc1 + hydrogen atom ([H])	107.8
C-C	C#Cc1cn[c]nc1 + formyl radical ([CH]=O)	91.6
C-H	C#Cc1cnc([C]=O)nc1 + hydrogen atom ([H])	91.4

### O=Cc1cc(C(F)(F)F)on1

bond	radicals formed	bond dissociation enthalpy (kcal/mol)
C-H	O=Cc1[c]c(C(F)(F)F)on1 + hydrogen atom ([H])	124.1
C-F	O=Cc1cc([C](F)F)on1 + fluorine atom ([F])	117.7
C-C	O=Cc1c[c]on1 + F[C](F)F	111.4
C-C	formyl radical ([CH]=O) + FC(F)(F)c1c[c]no1	100.8
C-H	O=[C]c1cc(C(F)(F)F)on1 + hydrogen atom ([H])	93.4

### CC(=O)Oc1nccc(N)n1

bond	radicals formed	bond dissociation enthalpy (kcal/mol)
C-H	CC(=O)Oc1nc[c]c(N)n1 + hydrogen atom ([H])	115.4
C-N	CC(=O)Oc1n[c]ccn1 + amino radical ([NH2])	108.9
C-H	CC(=O)Oc1n[c]cc(N)n1 + hydrogen atom ([H])	108.3
N-H	CC(=O)Oc1nccc([NH])n1 + hydrogen atom ([H])	101.1
C-O	CC([O])=O + Nc1ccn[c]n1	101.0
C-H	[CH2]C(=O)Oc1nccc(N)n1 + hydrogen atom ([H])	98.8
C-C	methyl radical ([CH3]) + Nc1ccnc(O[C]=O)n1	92.4
C-O	acetyl radical (C[C]=O) + Nc1ccnc([O])n1	86.1